Torsional energies, calculated (isolated molecules, the rest relaxed at each angle, atoms numbered as in the SMILES, hydrogens last, ±0.4 kJ/mol)

N#CC[C@@H]1CCCO1:

C2-C3-C4-C5 angle (degrees)	relative energy (kJ/mol)
0	16.1
30	6.6
60	0.0
90	12.2
120	25.7
150	15.5
180	6.4
210	12.1
240	15.6
270	6.4
300	1.2
330	9.9

C=CCc1nccc(C#CC)n1:

C1-C2-C3-C4 angle (degrees)	relative energy (kJ/mol)
0	2.9
30	5.4
60	7.6
90	3.3
120	0.0
150	3.5
180	8.9
210	3.5
240	0.0
270	3.3
300	7.6
330	5.4